Calculated geometry (gas phase, Å, at the energy minimum)

19
C5H8O5S
H -0.046 1.795 -2.941
C 0.016 -0.461 -0.981
C 0.556 -1.141 2.103
H -0.221 -0.733 -2.010
O 0.296 -1.415 3.387
H -1.633 -1.796 -0.496
C 0.165 2.163 -1.941
C -0.528 -1.647 1.238
H 1.222 2.101 -1.706
H 1.024 -1.042 3.902
H -0.204 3.179 -1.823
O -0.408 1.662 0.545
O -2.105 1.104 -1.188
H 1.616 -0.355 0.086
O 1.392 -0.388 -0.864
O 1.569 -0.565 1.769
H -1.233 -2.289 1.746
S -0.734 1.195 -0.771
C -0.743 -1.367 -0.054
SMILES: CS(=O)(=O)[C@@H](O)/C=C\C(=O)O

19
C5H8O4S2
C -0.327 -0.669 1.203
S 3.431 -0.353 -2.353
H -2.078 -0.296 -1.120
H 1.308 -1.340 -0.876
S -1.898 0.241 1.158
C 1.478 -0.353 -0.468
C 2.545 0.491 -1.058
O -1.726 1.454 1.900
H -1.278 -2.319 0.988
H -1.394 1.346 -0.859
O -0.497 -1.912 0.595
C -2.141 0.624 -0.545
H 4.243 0.683 -2.592
O 2.794 1.619 -0.711
H 0.960 1.096 0.957
O -2.888 -0.726 1.549
C 0.762 0.108 0.558
H -0.152 -0.742 2.284
H -3.141 1.048 -0.609
SMILES: CS(=O)(=O)[C@@H](O)/C=C/C(=O)S

25
C9H10O4S2
H 2.974 -2.487 0.125
O 1.043 1.161 1.118
C -0.541 2.200 -0.239
C -1.753 3.460 -1.762
H -2.554 1.637 -0.814
C 2.227 -3.160 -0.282
S 0.681 -2.313 -0.354
H 2.114 -4.049 0.332
H 0.224 -2.863 1.879
O 0.874 -1.090 -1.082
C 0.374 -1.895 1.401
H -2.590 3.744 -2.380
O 1.491 -1.304 1.967
C -1.735 2.332 -0.912
H -2.145 0.512 1.098
C -1.124 0.155 1.088
H -0.319 5.053 -2.254
O -0.344 -3.234 -0.762
H -1.791 -1.719 1.656
C -0.573 4.156 -1.713
H 2.457 -3.431 -1.309
C -0.105 1.159 0.686
S 0.560 3.451 -0.656
C -0.918 -1.127 1.419
H 1.472 -0.349 1.751
SMILES: CS(=O)(=O)[C@@H](O)/C=C\C(=O)c1cccs1

18
C5H8O4S
H 0.132 -1.389 -3.087
C 0.447 -0.331 -3.046
C 1.352 -0.374 1.597
H 1.621 -0.999 0.751
H 1.646 0.660 1.440
O -0.722 1.759 0.427
H 1.785 -0.761 2.516
C 0.043 0.399 -1.836
H -2.158 0.253 0.536
C -0.639 -0.233 -0.876
H 0.313 1.443 -1.756
O -0.724 0.414 2.947
S -0.394 -0.435 1.836
O 1.084 0.164 -3.948
C -1.082 0.413 0.387
H -0.969 2.096 1.296
H -0.901 -1.280 -0.983
O -0.834 -1.798 1.799
SMILES: CS(=O)(=O)[C@@H](O)/C=C/C=O